Proton affinities of Clc1ccc(C2CC2)nn1 (calculated, gas phase, 298.15 K, ±0.5 kcal/mol)

ion formed	atom	proton affinity (kcal/mol)
Clc1ccc(C2CC2)[nH+]n1	N	221.3
Clc1ccc(C2CC2)n[nH+]1	N	219.3